Calculated positions (nm) and forces (kJ/mol/nm, ±9), distorted molecules. Atoms in the order of the SMILES, hydrogens last

## CC(=O)C[C@H](O)[C@H](O)CCl

Energy above the relaxed shape: 29.5 kJ/mol

C1: at (-0.1243, 0.2977, 0.1219); force (80, -2556, 793)
C2: at (-0.0240, 0.2033, 0.0565); force (2481, 3542, 373)
O3: at (0.0915, 0.2466, 0.0326); force (-2015, -1002, 299)
C4: at (-0.0642, 0.0684, 0.0261); force (606, -1721, -143)
C5: at (0.0522, -0.0192, -0.0199); force (628, -23, -424)
O6: at (0.1170, 0.0300, -0.1379); force (-663, -335, 158)
C7: at (0.0063, -0.1613, -0.0530); force (405, 338, -523)
O8: at (-0.0505, -0.2127, 0.0634); force (-144, 454, 543)
C9: at (0.1249, -0.2457, -0.0987); force (-210, -108, 1271)
Cl10: at (0.0668, -0.4134, -0.1327); force (212, 321, 128)
H11: at (-0.0896, 0.3953, 0.1344); force (693, 1325, -99)
H12: at (-0.2172, 0.2940, 0.0690); force (-624, 57, -253)
H13: at (-0.1415, 0.2539, 0.2231); force (-113, 349, -576)
H14: at (-0.1351, 0.0732, -0.0525); force (-902, 39, -885)
H15: at (-0.1148, 0.0220, 0.1099); force (-69, -55, 227)
H16: at (0.1289, -0.0222, 0.0584); force (-271, -187, 175)
H17: at (0.1444, 0.1192, -0.1158); force (127, 266, 112)
H18: at (-0.0665, -0.1576, -0.1353); force (28, 85, 100)
H19: at (-0.0706, -0.3037, 0.0469); force (-192, -749, -52)
H20: at (0.1685, -0.2077, -0.1878); force (303, 209, -563)
H21: at (0.1981, -0.2486, -0.0151); force (-361, -251, -661)

## CCCC[C@H](Cl)CC#N

Energy above the relaxed shape: 619.0 kJ/mol

C1: at (0.0807, -0.2797, -0.1046); force (-2381, -2635, 3387)
C2: at (0.0027, -0.1457, -0.0604); force (-2846, -7956, -10332)
C3: at (0.0563, -0.0958, 0.0448); force (8019, 7101, 9121)
C4: at (-0.0012, 0.0373, 0.0888); force (-2146, 1051, -323)
C5: at (-0.0011, 0.1526, -0.0132); force (-2558, -730, -1709)
Cl6: at (0.1516, 0.2024, -0.0556); force (3898, 1170, -440)
C7: at (-0.0791, 0.2831, 0.0297); force (-947, -6975, 6139)
C8: at (-0.2251, 0.2309, 0.0671); force (25769, 5417, 2013)
N9: at (-0.3247, 0.2181, 0.0496); force (-23970, -3653, -3352)
H10: at (0.0464, -0.3489, -0.1882); force (-69, 1445, 867)
H11: at (0.1806, -0.2515, -0.1209); force (1483, -169, 151)
H12: at (0.0580, -0.3499, 0.0029); force (1469, 1496, -2993)
H13: at (-0.0940, -0.1985, -0.0378); force (-16, 1639, -839)
H14: at (0.0261, -0.0972, -0.1615); force (-1602, 496, 1564)
H15: at (0.0790, -0.1419, 0.1431); force (-1119, -1155, -811)
H16: at (0.1792, -0.0584, 0.0399); force (-2668, -1059, -897)
H17: at (0.0554, 0.0610, 0.1745); force (504, 973, 1067)
H18: at (-0.1091, 0.0348, 0.1203); force (792, -609, -140)
H19: at (-0.0320, 0.1151, -0.1189); force (-701, 405, 2071)
H20: at (-0.0796, 0.3539, -0.0362); force (-400, 3762, -3840)
H21: at (-0.0276, 0.3154, 0.1234); force (-515, -14, -703)

## CO/C(CC=O)=N/CCl

Energy above the relaxed shape: 180.1 kJ/mol

C1: at (-0.2543, -0.0005, 0.0644); force (12, 73, -98)
O2: at (-0.1210, -0.0021, 0.1161); force (793, -11, 241)
C3: at (-0.0239, 0.0184, 0.0263); force (-1236, -405, -2485)
C4: at (0.1136, 0.0015, 0.0594); force (99, 1429, 8551)
C5: at (0.1736, -0.1285, 0.0759); force (528, -792, -1722)
O6: at (0.1305, -0.2159, 0.0051); force (-94, -1539, 108)
N7: at (-0.0515, 0.0420, -0.0953); force (-1047, 561, -609)
C8: at (0.0573, 0.0568, -0.1870); force (-87, -12, -92)
Cl9: at (0.1333, 0.2205, -0.1765); force (-43, -18, -25)
H10: at (-0.3182, -0.0206, 0.1496); force (26, 1, 27)
H11: at (-0.2768, 0.0966, 0.0209); force (3, -14, 5)
H12: at (-0.2658, -0.0770, -0.0119); force (16, -7, -5)
H13: at (0.1799, 0.0815, 0.0492); force (925, 1173, -1011)
H14: at (0.1020, 0.0297, 0.1978); force (385, -664, -3047)
H15: at (0.2658, -0.1435, 0.1346); force (-303, 252, 204)
H16: at (0.1377, -0.0149, -0.1719); force (35, -21, -41)
H17: at (0.0204, 0.0496, -0.2885); force (-12, -7, 0)

## C=CC[C@H]1COC(=O)[C@H]1C(F)F

Energy above the relaxed shape: 33.0 kJ/mol

C1: at (0.0543, 0.2138, 0.2368); force (-242, 842, 432)
C2: at (-0.0410, 0.1471, 0.1718); force (-706, 2151, 773)
C3: at (-0.0245, 0.0205, 0.1066); force (-557, -3137, -53)
C4: at (-0.0499, 0.0254, -0.0421); force (807, 965, -1192)
C5: at (0.0604, 0.1118, -0.1108); force (-395, -1479, -1298)
O6: at (0.1664, 0.0173, -0.1442); force (310, -136, 15)
C7: at (0.1184, -0.1092, -0.1551); force (-2127, 2563, 585)
O8: at (0.1786, -0.2037, -0.1872); force (1583, -1793, -620)
C9: at (-0.0312, -0.1020, -0.1236); force (-10, -1350, 689)
C10: at (-0.0783, -0.2359, -0.0638); force (1278, 1305, 940)
F11: at (-0.0090, -0.2636, 0.0538); force (-319, 17, -952)
F12: at (-0.2058, -0.2214, -0.0278); force (-930, -287, 24)
H13: at (0.0395, 0.3129, 0.2846); force (-91, -856, -450)
H14: at (0.1516, 0.1714, 0.2477); force (547, -216, 21)
H15: at (-0.1395, 0.1956, 0.1647); force (322, -298, -40)
H16: at (-0.0964, -0.0562, 0.1471); force (520, 784, -116)
H17: at (0.0732, -0.0248, 0.1240); force (164, 211, 109)
H18: at (-0.1454, 0.0710, -0.0626); force (-424, 64, 21)
H19: at (0.0282, 0.1568, -0.2069); force (10, -137, 613)
H20: at (0.1056, 0.1830, -0.0481); force (315, 912, 738)
H21: at (-0.0846, -0.0959, -0.2183); force (10, 239, -152)
H22: at (-0.0641, -0.3181, -0.1318); force (-64, -365, -87)

## CC#CCCCSC

Energy above the relaxed shape: 296.5 kJ/mol

C1: at (0.0071, -0.1449, 0.3784); force (-2986, -1452, -1193)
C2: at (-0.0225, -0.0538, 0.2563); force (1304, -1540, 3045)
C3: at (-0.0266, 0.0258, 0.1670); force (931, 1095, -854)
C4: at (-0.0297, 0.1238, 0.0520); force (-11746, -7061, 6209)
C5: at (-0.0993, 0.0526, -0.0501); force (697, -155, -7405)
C6: at (-0.0090, -0.0660, -0.1116); force (-1849, 1970, -2520)
S7: at (0.1527, -0.0132, -0.1706); force (64, 271, -446)
C8: at (0.1082, 0.0747, -0.3253); force (-1598, -97, 222)
H9: at (0.0312, -0.2495, 0.3346); force (80, 1711, 906)
H10: at (-0.0989, -0.1653, 0.4286); force (2139, 519, -744)
H11: at (0.0772, -0.1129, 0.4588); force (-401, 81, -1136)
H12: at (0.0488, 0.1598, 0.0376); force (11525, 5387, -2588)
H13: at (-0.1043, 0.1853, 0.0911); force (-609, 2179, 405)
H14: at (-0.2007, 0.0130, -0.0356); force (430, 471, 499)
H15: at (-0.1027, 0.1353, -0.1443); force (-496, -2070, 2001)
H16: at (-0.0578, -0.1184, -0.2019); force (379, 696, 1556)
H17: at (0.0086, -0.1309, -0.0343); force (471, -1841, 1616)
H18: at (0.0534, 0.1687, -0.3026); force (629, -392, -63)
H19: at (0.2012, 0.0960, -0.3774); force (-156, -76, -95)
H20: at (0.0337, 0.0161, -0.3877); force (1193, 302, 584)

## C=C[C@H](CC(C)=O)C[C@H](C=C)C(=C)C

Energy above the relaxed shape: 242.4 kJ/mol

C1: at (0.0019, 0.0360, 0.3181); force (-14, -30, 14)
C2: at (0.0545, 0.0838, 0.2055); force (13, 29, -19)
C3: at (0.0924, 0.0004, 0.0868); force (-15, -19, 9)
C4: at (0.2429, 0.0093, 0.0630); force (19, -2, 12)
C5: at (0.2969, -0.0934, -0.0345); force (-29, -64, -28)
C6: at (0.4400, -0.0745, -0.0777); force (16, 13, 5)
O7: at (0.2300, -0.1863, -0.0743); force (45, 46, 34)
C8: at (0.0160, 0.0447, -0.0384); force (2, -403, 99)
C9: at (-0.1348, 0.0225, -0.0278); force (-225, 3389, 988)
C10: at (-0.1769, -0.1054, 0.0101); force (6846, -2605, -11419)
C11: at (-0.2351, -0.1781, 0.0862); force (-5016, -3098, 7327)
C12: at (-0.2132, 0.0784, -0.1450); force (-136, -207, 11)
C13: at (-0.1575, 0.1116, -0.2617); force (82, -37, 92)
C14: at (-0.3607, 0.0921, -0.1219); force (-17, 47, 10)
H15: at (-0.0179, -0.0698, 0.3298); force (3, 12, 2)
H16: at (-0.0230, 0.1010, 0.4007); force (-2, 0, 7)
H17: at (0.0721, 0.1908, 0.1964); force (-2, 0, -1)
H18: at (0.0677, -0.1039, 0.1079); force (6, -3, -28)
H19: at (0.2972, -0.0056, 0.1569); force (-16, 6, -14)
H20: at (0.2713, 0.1092, 0.0281); force (-2, 1, 2)
H21: at (0.4482, 0.0167, -0.1370); force (2, 5, 0)
H22: at (0.5047, -0.0622, 0.0092); force (-6, 2, -10)
H23: at (0.4725, -0.1594, -0.1370); force (-3, -6, 5)
H24: at (0.0356, 0.1508, -0.0566); force (-120, -25, 15)
H25: at (0.0544, -0.0109, -0.1240); force (-48, -68, 3)
H26: at (-0.1713, 0.0726, 0.0626); force (175, 1371, 58)
H27: at (-0.1250, -0.1881, -0.0918); force (-1110, 1939, 2205)
H28: at (-0.2540, -0.2844, 0.0909); force (267, 192, -379)
H29: at (-0.2751, -0.1165, 0.1659); force (-691, -449, 1000)
H30: at (-0.0514, 0.1022, -0.2799); force (-14, -18, -3)
H31: at (-0.2182, 0.1491, -0.3428); force (-15, 29, 14)
H32: at (-0.3802, 0.1633, -0.0412); force (7, -14, -7)
H33: at (-0.4042, -0.0031, -0.0915); force (-17, -21, -14)
H34: at (-0.4118, 0.1269, -0.2114); force (13, -13, 8)